## Bond dissociation enthalpies (calculated, gas phase, 298.15 K, from a machine-learned potential, ±0.4 kcal/mol)

### CS(=O)CCB(O)O

bond: radicals formed | bond dissociation enthalpy (kcal/mol)
- B-O: CS(=O)CC[B]O + [OH] | 149.7
- O-H: CS(=O)CCB([O])O + [H] | 115.8
- C-B: [CH2]CS(C)=O + O[B]O | 107.4
- C-H: [CH2]S(=O)CCB(O)O + [H] | 101.6
- C-H: CS(=O)[CH]CB(O)O + [H] | 96.2
- C-H: CS(=O)C[CH]B(O)O + [H] | 94.2
- C-C: [CH2]S(C)=O + [CH2]B(O)O | 90.7
- C-S: C[S]=O + [CH2]CB(O)O | 58.5
- C-S: [CH3] + O=[S]CCB(O)O | 56.9

### O=CCS(=O)(=O)O

- O-H: [O]S(=O)(=O)CC=O + [H] | 111.2
- C-H: O=C[CH]S(=O)(=O)O + [H] | 96.2
- O-S: O=CC[S](=O)=O + [OH] | 92.6
- C-H: O=[C]CS(=O)(=O)O + [H] | 91.2
- C-C: [CH]=O + [CH2]S(=O)(=O)O | 84.6
- C-S: [CH2]C=O + O=[S](=O)O | 69.8